# Deprotonation enthalpies, calculated (gas phase, 298.15 K, from a machine-learned potential, ±2 kJ/mol)

## CC(=O)c1ccoc1

ion formed,atom,deprotonation enthalpy (kJ/mol)
[CH2-]C(=O)c1ccoc1,C,1521.8

## CC(=O)c1cocc1C

ion formed,atom,deprotonation enthalpy (kJ/mol)
[CH2-]C(=O)c1cocc1C,C,1525.7

## CC(=O)c1cocc1S

ion formed,atom,deprotonation enthalpy (kJ/mol)
CC(=O)c1cocc1[S-],S,1400.0

## CC(C)c1cocc1O

ion formed,atom,deprotonation enthalpy (kJ/mol)
CC(C)c1cocc1[O-],O,1468.2